Calculated positions (Å), relaxed molecules. Atoms in the order of the SMILES, hydrogens last

atom x y z
C1 0.326 0.594 -2.531
C2 1.109 0.938 -1.511
C3 0.650 1.736 -0.354
O4 -0.742 2.054 -0.283
C5 -0.198 1.195 0.718
C6 -0.704 -0.213 0.714
O7 0.149 -0.969 1.542
C8 -0.290 -2.303 1.650
H9 0.711 0.017 -3.358
H10 -0.711 0.895 -2.553
H11 2.153 0.652 -1.495
H12 1.297 2.562 -0.079
H13 -0.111 1.646 1.701
H14 -0.716 -0.606 -0.306
H15 -1.732 -0.232 1.101
H16 -0.326 -2.786 0.667
H17 0.420 -2.829 2.281
H18 -1.285 -2.356 2.102

Bonds of each atom but hydrogen, with their lengths:
C1: C2 1.331, H9 1.079, H10 1.080
C2: C1 1.331, C3 1.479, H11 1.083
C3: C2 1.479, O4 1.430, C5 1.470, H12 1.085
O4: C3 1.430, C5 1.427
C5: C3 1.470, O4 1.427, C6 1.496, H13 1.085
C6: C5 1.496, O7 1.409, H14 1.093, H15 1.099
O7: C6 1.409, C8 1.409
C8: O7 1.409, H16 1.096, H17 1.086, H18 1.094

Double bond: C1=C2

SMILES: C=C[C@H]1O[C@H]1COC


atom x y z
C1 -4.244 1.310 -2.547
C2 -3.179 1.898 -2.007
C3 -2.021 1.199 -1.364
S4 -2.190 -0.592 -1.219
C5 -0.540 -1.120 -1.509
C6 0.289 -1.288 -0.477
O7 1.536 -1.784 -0.659
C8 2.475 -1.478 0.307
C9 3.530 -2.373 0.440
C10 4.527 -2.112 1.368
C11 4.468 -0.968 2.161
C12 3.408 -0.084 2.011
C13 2.403 -0.323 1.077
S14 -1.682 2.038 0.253
C15 -3.168 1.533 1.112
O16 -0.564 1.318 0.912
H17 -5.031 1.905 -2.988
H18 -4.345 0.234 -2.576
H19 -3.110 2.982 -2.008
H20 -1.097 1.396 -1.914
H21 -0.234 -1.336 -2.524
H22 0.000 -1.044 0.536
H23 3.552 -3.256 -0.183
H24 5.348 -2.806 1.476
H25 5.243 -0.770 2.887
H26 3.358 0.810 2.617
H27 1.590 0.380 0.954
H28 -3.080 1.932 2.119
H29 -3.200 0.446 1.132
H30 -4.041 1.950 0.612

Bonds of each atom but hydrogen, with their lengths:
C1: C2 1.331, H17 1.081, H18 1.081
C2: C1 1.331, C3 1.498, H19 1.086
C3: C2 1.498, S4 1.805, S14 1.853, H20 1.093
S4: C3 1.805, C5 1.757
C5: S4 1.757, C6 1.334, H21 1.082
C6: C5 1.334, O7 1.354, H22 1.081
O7: C6 1.354, C8 1.381
C8: O7 1.381, C9 1.390, C13 1.390
C9: C8 1.390, C10 1.387, H23 1.081
C10: C9 1.387, C11 1.393, H24 1.080
C11: C10 1.393, C12 1.388, H25 1.080
C12: C11 1.388, C13 1.393, H26 1.081
C13: C8 1.390, C12 1.393, H27 1.082
S14: C3 1.853, C15 1.789, O16 1.484
C15: S14 1.789, H28 1.087, H29 1.088, H30 1.089
O16: S14 1.484

Double bonds: C1=C2, C5=C6, S14=O16
Aromatic bonds: C8:C9, C8:C13, C9:C10, C10:C11, C11:C12, C12:C13

SMILES: C=C[C@H](S/C=C/Oc1ccccc1)[S@@](C)=O